# Electron affinities of radicals (calculated, isolated molecules, 298.15 K, ±0.5 kcal/mol)

radical: anion, electron affinity (kcal/mol)
- CS[CH]C(=O)N(C)CN: CS[CH-]C(=O)N(C)CN, 40.2
- CSCC(=O)N(C)C[NH]: CSCC(=O)N(C)C[NH-], 37.1
- COCCc1cccc(C[NH])c1: COCCc1cccc(C[NH-])c1, 23.8
- [O]C(=O)CC1C=C1OC(F)(F)F: O=C([O-])CC1C=C1OC(F)(F)F, 82.2
- O=C(O)[CH]C1C=C1OC(F)(F)F: O=C(O)[CH-]C1C=C1OC(F)(F)F, 47.5